## Calculated enthalpies of isomers (isolated molecules, 298.15 K)

### C7H9F (±0.18 kcal/mol)

isomer: relative enthalpy (kcal/mol)
C#C[C@H]1CCC[C@@H]1F: 0.0
C#C[C@H]1CCC[C@H]1F: 1.2

### C5H8FNO2 (±0.4 kcal/mol)

NC(=O)C[C@H](C=O)CF: 0.0
CC(=O)OC/C=N/CF: 13.9
COC(=O)[C@H]1N[C@@H]1CF: 28.5
O=CN(CF)C[C@H]1CO1: 33.7
C=CC[C@H](NF)C(=O)O: 54.2

### C14H18FNO (±0.3 kcal/mol)

C=C[C@H](OC/C=C/N(C)C)c1ccc(F)cc1: 0.0
C=C[C@H](OC/C=C\N(C)C)c1ccc(F)cc1: 3.9

### C10H13NO5 (±0.7 kcal/mol)

CC(=O)Oc1cc(OC(C)=O)c(N(C)C)o1: 0.0
C=C[C@]1(C=O)CO[C@H](C(=O)O)N[C@@H]1C(C)=O: 2.0
COCCC(O)(O)c1ccc([N+](=O)[O-])cc1: 45.0
COC(O)(Cc1ccc([N+](=O)[O-])cc1)OC: 49.4
COC(=O)c1oc([N+](=O)[O-])cc1C(C)(C)C: 54.0

### C11H21N (±0.2 kcal/mol)

CN(C)[C@@H]1CC[C@@H](C2CC2)CC1: 0.0
CN(C)[C@@H]1CC[C@H](C2CC2)CC1: 1.4

### C9H12N2O3 (±0.6 kcal/mol)

CN(CC(N)=O)C(=O)Cc1ccco1: 0.0
CC(=O)NCN(C=O)Cc1ccco1: 2.8
CCCOCc1cnc(C(=O)O)cn1: 6.1
COCN[C@H](C(=O)O)c1ccncc1: 10.1
O=C(NCCO)c1cccc(NO)c1: 30.8
NC[C@H](C[N+](=O)[O-])Oc1ccccc1: 72.1

### C8H12Si (±0.19 kcal/mol)

CC#C/C(=C\[SiH3])C1CC1: 0.0
CC#C/C(=C/[SiH3])C1CC1: 1.6

### C14H24S2 (±0.3 kcal/mol)

CC(C)[C@H]1CC[C@H]2CSCC[C@]23CCS[C@H]13: 0.0
CC(C)[C@H]1CC[C@H]2CSCC[C@@]23CCS[C@@H]13: 1.2
CC(C)[C@H]1CC[C@H]2CSCC[C@]23CCS[C@@H]13: 10.5
CC(C)[C@H]1CC[C@H]2CSCC[C@@]23CCS[C@H]13: 13.1